Calculated geometry (gas phase, Å, at the energy minimum)

36
C12H16F3NO4
F 3.8590 1.2930 1.4485
C -1.6720 1.5655 0.8959
C -1.6919 -1.4045 1.0212
C 0.7139 0.0131 -1.5048
H -0.9159 -1.9992 -0.8460
C 1.1831 -2.9615 0.4272
O -2.3276 -0.6902 -2.2310
H -2.5386 1.5937 -3.2643
H 2.4609 -1.1818 -0.9806
H -1.0779 2.2196 -2.4462
C -0.6540 -1.2768 -0.0679
H 0.5094 -3.5320 1.0651
H 0.8606 -1.1008 1.4343
H -1.4516 1.9308 2.9594
C -2.0088 1.6683 -2.3198
C -1.4361 2.5127 2.0384
F 4.3998 -0.0015 -0.1870
O 2.2719 0.4791 0.2378
O -2.7756 1.1242 0.6166
H 1.0787 0.9691 -1.8758
H 2.1961 -3.0917 0.8052
F 3.4909 -0.8292 1.5681
C 0.7848 -1.4945 0.4211
H -2.7311 -1.5160 0.6843
H -2.6244 2.2078 -1.6023
C 1.6621 -0.6217 -0.4976
H -2.2501 3.2303 2.0764
H -0.4839 3.0329 1.9645
H 1.1338 -3.3826 -0.5786
C -1.7556 0.2821 -1.7949
C 3.4812 0.2332 0.7565
C -0.6314 0.1035 -0.7666
H 0.3350 1.4833 0.5154
H 0.5873 -0.6674 -2.3476
O -1.4098 -1.3961 2.1977
N -0.5721 1.2056 0.1774

Structure: CC(=O)N[C@@]1(C(C)=O)C[C@@H](OC(F)(F)F)[C@H](C)[C@H]1C=O

20
C6H8F3NO2
H 2.0068 -3.5054 0.2046
C -0.5659 2.2230 0.5198
O 0.6263 0.2324 0.8245
F -2.0072 2.3392 -1.3437
C -0.7799 2.6548 -0.9094
C 1.3775 -3.1165 -0.5868
H 1.7172 -1.3586 1.3823
H -1.3455 2.6873 1.1190
F 0.0947 2.0900 -1.7407
H -0.2825 -1.7150 -0.9217
H -0.0459 -1.5464 1.6357
C 0.6288 -1.8820 -0.3630
H -2.4780 0.5343 0.5295
C 0.7303 -1.1924 0.9589
F -0.6497 3.9808 -1.0218
N -1.6390 -0.0210 0.6541
H 0.4031 2.5975 0.8373
O 1.8196 -1.8829 -1.1525
C -0.6131 0.7227 0.6697
H 1.0024 -3.8419 -1.2960

Structure: N=C(CC(F)(F)F)OC[C@@H]1CO1

11
C4H4BrNO
H 1.5205 -2.2958 0.3344
C 0.1423 0.7931 -0.3194
C -1.9224 0.9114 0.7114
H 1.0794 1.3222 -0.2047
H 2.3399 -0.6409 0.2602
O -0.7374 1.4289 0.6246
N -2.9891 0.4708 0.8229
H -0.6452 -1.2489 -0.1895
C 0.2640 -0.6680 -0.0998
Br -0.4883 1.1578 -2.1225
C 1.4364 -1.2306 0.1824

Structure: C=C[C@@H](Br)OC#N

17
C5H8FNO2
H 0.3658 0.6749 1.9406
C 0.7591 0.8740 -2.0143
C -0.4172 -1.7448 1.5323
C -0.5406 1.0353 -1.2387
C 0.1384 -0.7917 0.5184
H -0.7191 2.1100 -1.1516
F -1.1976 -1.0547 2.4485
H 1.6773 1.0369 -0.3555
H -1.0431 -2.4968 1.0544
H 0.7814 -1.2598 -0.2184
H -1.5327 0.5872 0.6649
C -0.6017 0.4243 0.1386
O 1.8916 1.0053 -1.3147
N 0.6171 0.5222 0.9712
H 0.3819 -2.2347 2.0876
O 0.7710 0.6859 -3.2004
H -1.3317 0.6265 -1.8629

Structure: O=C(O)C[C@@H]1N[C@H]1CF